Computed reaction thermochemistry (gas phase, 298.15 K, from a machine-learned potential, ±3 kJ/mol)

| reaction | ΔH (kJ/mol) |
| --- | --- |
| C=CC(C#N)S(C)=O + C ⇌ C=C + CC(C#N)S(C)=O | 18 |
| C=CC(C#N)S(C)=O + Br ⇌ CC(Br)C(C#N)S(C)=O | -73 |
| C=CC(C#N)S(C)=O + O ⇌ CS(=O)C(C#N)CCO | -44 |
| C=CC(C#N)S(C)=O + Cl ⇌ CC(Cl)C(C#N)S(C)=O | -65 |
| C=CC(C#N)S(C)=O + ClCl ⇌ C=CC(Cl)(C#N)S(C)=O + Cl | -95 |
| C=CC(C#N)S(C)=O + C ⇌ C=CCS(C)=O + CC#N | -1 |
| C=CC(C#N)S(C)=O + O ⇌ CC(O)C(C#N)S(C)=O | -62 |
| C=CC(C#N)S(C)=O + [H][H] ⇌ CCC(C#N)S(C)=O | -131 |
| C=CC(C(=C)C)S(C)=O + Br ⇌ C=C(C)C(CCBr)S(C)=O | -78 |
| C=CC(C(=C)C)S(C)=O + ClCl ⇌ C=CC(C(=C)C)S(=O)CCl + Cl | -107 |
| C=CC(C(=C)C)S(C)=O + C=CC=C ⇌ C=CC(S(C)=O)C1(C)CC=CCC1 | -162 |
| C=CC(C(=C)C)S(C)=O + C=CC=C ⇌ C=C(C)C(C1CC=CCC1)S(C)=O | -170 |
| C=CC(C(=C)C)S(C)=O + C ⇌ C=C(C)CS(C)=O + C=CC | 13 |
| C=CC(C(=C)C)S(C)=O + O ⇌ C=C(C)C(CCO)S(C)=O | -47 |
| C=CC(C(=C)C)S(C)=O + Cl ⇌ C=CC(C(C)CCl)S(C)=O | -59 |
| C=CC(C(=C)C)S(C)=O + [H][H] ⇌ C=C(C)C(CC)S(C)=O | -131 |
| C=CC(C=C)S(C)=O + ClCl ⇌ C=CC(Cl)(C=C)S(C)=O + Cl | -118 |
| C=CC(C=C)S(C)=O + C=CC=C ⇌ C=CC(C1CC=CCC1)S(C)=O | -168 |
| C=CC(C=C)S(C)=O + Br ⇌ C=CC(CCBr)S(C)=O | -71 |
| C=CC(C=C)S(C)=O + O ⇌ C=CC(C(C)O)S(C)=O | -61 |
| C=CC(C=C)S(C)=O + Cl ⇌ C=CC(C(C)Cl)S(C)=O | -70 |
| C=CC(C=C)S(C)=O + BrBr ⇌ C=CC(C(Br)CBr)S(C)=O | -115 |
| C=CC(C=C)S(C)=O + Cl ⇌ C=CC(CCCl)S(C)=O | -69 |
| C=CC(C=C)S(C)=O + O ⇌ C=CC(CCO)S(C)=O | -50 |
| C=CC(CC#N)S(C)=O + Cl ⇌ CC(Cl)C(CC#N)S(C)=O | -63 |
| C=CC(CC#N)S(C)=O + O ⇌ CC(O)C(CC#N)S(C)=O | -57 |
| C=CC(CC#N)S(C)=O + [H][H] ⇌ CCC(CC#N)S(C)=O | -124 |
| C=CC(CC#N)S(C)=O + C=CC=C ⇌ CS(=O)C(CC#N)C1CC=CCC1 | -164 |
| C=CC(CC#N)S(C)=O + Br ⇌ CC(Br)C(CC#N)S(C)=O | -72 |
| C=CC(CC#N)S(C)=O + C ⇌ C=CC(C)S(C)=O + CC#N | 1 |
| C=CC(CC#N)S(C)=O + C ⇌ C=CCS(C)=O + CCC#N | 13 |
| C=CC(CC#N)S(C)=O + O ⇌ CS(=O)C(CC#N)CCO | -44 |
| C=CC(CC)S(C)=O + C=CC=C ⇌ CCC(C1CC=CCC1)S(C)=O | -153 |
| C=CC(CC)S(C)=O + O ⇌ CCC(C(C)O)S(C)=O | -52 |
| C=CC(CC)S(C)=O + Br ⇌ CCC(C(C)Br)S(C)=O | -66 |
| C=CC(CC)S(C)=O + C ⇌ C=CC(C)S(C)=O + CC | 12 |
| C=CC(CC)S(C)=O + BrBr ⇌ CCC(C(Br)CBr)S(C)=O | -107 |
| C=CC(CC)S(C)=O + Cl ⇌ CCC(C(C)Cl)S(C)=O | -59 |
| C=CC(CC)S(C)=O + ClCl ⇌ C=CC(Cl)(CC)S(C)=O + Cl | -124 |
| C=CC(CC)S(C)=O + [H][H] ⇌ CCC(CC)S(C)=O | -119 |
| C=CC(CCO)S(C)=O + Br ⇌ CC(Br)C(CCO)S(C)=O | -75 |
| C=CC(CCO)S(C)=O + C ⇌ C=CC(C)S(C)=O + CCO | 22 |
| C=CC(CCO)S(C)=O + [H][H] ⇌ CCC(CCO)S(C)=O | -126 |
| C=CC(CCO)S(C)=O + ClCl ⇌ C=CC(C(Cl)CO)S(C)=O + Cl | -123 |
| C=CC(CCO)S(C)=O + Br ⇌ CS(=O)C(CCO)CCBr | -65 |
| C=CC(CCO)S(C)=O + C ⇌ C=CCS(C)=O + CCCO | 32 |
| C=CC(CCO)S(C)=O + Cl ⇌ CC(Cl)C(CCO)S(C)=O | -66 |
| C=CC(CCO)S(C)=O ⇌ C=CC(C=C)S(C)=O + O | 50 |